Conformers, calculated (isolated molecules, atoms numbered as in the SMILES, hydrogens last, machine-learned potential, ±0.4 kJ/mol)

Cc1ccc(COC(=O)OCN)cc1:

conformer	shape	ΔE (kJ/mol)
1	C4-C5-C6-O7 78°; C5-C6-O7-C8 81°; C6-O7-C8-O9 5°; O7-C8-O10-C11 179°; C8-O10-C11-N12 -71°	0.00
2	C4-C5-C6-O7 -116°; C5-C6-O7-C8 179°; C6-O7-C8-O9 -1°; O7-C8-O10-C11 179°; C8-O10-C11-N12 -179°	10.99
3	C4-C5-C6-O7 140°; C5-C6-O7-C8 179°; C6-O7-C8-O9 1°; O7-C8-O10-C11 -179°; C8-O10-C11-N12 180°	11.30
4	C4-C5-C6-O7 84°; C5-C6-O7-C8 85°; C6-O7-C8-O9 4°; O7-C8-O10-C11 2°; C8-O10-C11-N12 179°	17.94
5	C4-C5-C6-O7 84°; C5-C6-O7-C8 -178°; C6-O7-C8-O9 -1°; O7-C8-O10-C11 -1°; C8-O10-C11-N12 -178°	20.82

Cc1ccc(COC(=O)OCO)cc1:

conformer	shape	ΔE (kJ/mol)
1	C4-C5-C6-O7 78°; C5-C6-O7-C8 83°; C6-O7-C8-O9 3°; O7-C8-O10-C11 179°; C8-O10-C11-O12 68°; hydrogen bond O12-H···O9 2.21 Å	0.00
2	C4-C5-C6-O7 -104°; C5-C6-O7-C8 81°; C6-O7-C8-O9 5°; O7-C8-O10-C11 -178°; C8-O10-C11-O12 -68°; hydrogen bond O12-H···O9 2.20 Å	0.06
3	C4-C5-C6-O7 -106°; C5-C6-O7-C8 -179°; C6-O7-C8-O9 -2°; O7-C8-O10-C11 178°; C8-O10-C11-O12 67°; hydrogen bond O12-H···O9 2.19 Å	3.24
4	C4-C5-C6-O7 -128°; C5-C6-O7-C8 -178°; C6-O7-C8-O9 -2°; O7-C8-O10-C11 177°; C8-O10-C11-O12 68°; hydrogen bond O12-H···O9 2.20 Å	3.52
5	C4-C5-C6-O7 -123°; C5-C6-O7-C8 74°; C6-O7-C8-O9 -174°; O7-C8-O10-C11 -178°; C8-O10-C11-O12 -69°; hydrogen bond O12-H···O9 2.20 Å	11.67

Cc1ccc(COC(=O)OCP(C)C)cc1:

conformer	shape	ΔE (kJ/mol)
1	C4-C5-C6-O7 70°; C5-C6-O7-C8 75°; C6-O7-C8-O9 11°; O7-C8-O10-C11 172°; C8-O10-C11-P12 -97°	0.00
2	C4-C5-C6-O7 -103°; C5-C6-O7-C8 77°; C6-O7-C8-O9 10°; O7-C8-O10-C11 174°; C8-O10-C11-P12 -97°	0.08
3	C4-C5-C6-O7 103°; C5-C6-O7-C8 -80°; C6-O7-C8-O9 -5°; O7-C8-O10-C11 179°; C8-O10-C11-P12 -102°	3.70
4	C4-C5-C6-O7 -58°; C5-C6-O7-C8 -179°; C6-O7-C8-O9 1°; O7-C8-O10-C11 178°; C8-O10-C11-P12 -101°	7.26
5	C4-C5-C6-O7 79°; C5-C6-O7-C8 83°; C6-O7-C8-O9 5°; O7-C8-O10-C11 -180°; C8-O10-C11-P12 -180°	10.74

Cc1ccc(COC(=O)OCS(C)(=O)=O)cc1:

conformer	shape	ΔE (kJ/mol)
1	C4-C5-C6-O7 110°; C5-C6-O7-C8 -71°; C6-O7-C8-O9 -13°; O7-C8-O10-C11 -173°; C8-O10-C11-S12 95°	0.00
2	C4-C5-C6-O7 77°; C5-C6-O7-C8 81°; C6-O7-C8-O9 4°; O7-C8-O10-C11 177°; C8-O10-C11-S12 96°	4.26
3	C4-C5-C6-O7 58°; C5-C6-O7-C8 69°; C6-O7-C8-O9 -164°; O7-C8-O10-C11 -177°; C8-O10-C11-S12 105°	4.59
4	C4-C5-C6-O7 77°; C5-C6-O7-C8 -178°; C6-O7-C8-O9 -1°; O7-C8-O10-C11 -170°; C8-O10-C11-S12 98°	6.32
5	C4-C5-C6-O7 81°; C5-C6-O7-C8 176°; C6-O7-C8-O9 -2°; O7-C8-O10-C11 -171°; C8-O10-C11-S12 97°	6.48

Cc1ccc(COC(=O)OC[N+](=O)[O-])cc1:

conformer	shape	ΔE (kJ/mol)
1	C4-C5-C6-O7 81°; C5-C6-O7-C8 84°; C6-O7-C8-O9 2°; O7-C8-O10-C11 -175°; C8-O10-C11-N12 79°	0.00
2	C4-C5-C6-O7 100°; C5-C6-O7-C8 -83°; C6-O7-C8-O9 -3°; O7-C8-O10-C11 175°; C8-O10-C11-N12 -79°	0.01
3	C4-C5-C6-O7 -97°; C5-C6-O7-C8 84°; C6-O7-C8-O9 3°; O7-C8-O10-C11 -175°; C8-O10-C11-N12 78°	0.04
4	C4-C5-C6-O7 100°; C5-C6-O7-C8 -82°; C6-O7-C8-O9 -6°; O7-C8-O10-C11 -175°; C8-O10-C11-N12 78°	0.56
5	C4-C5-C6-O7 73°; C5-C6-O7-C8 179°; C6-O7-C8-O9 -2°; O7-C8-O10-C11 -175°; C8-O10-C11-N12 79°	3.47

N#CCCOC(=O)OCC(N)=O:

conformer	shape	ΔE (kJ/mol)
1	C2-C3-C4-O5 -54°; C3-C4-O5-C6 109°; C4-O5-C6-O7 13°; O5-C6-O8-C9 -175°; C6-O8-C9-C10 -85°	0.00
2	C2-C3-C4-O5 175°; C3-C4-O5-C6 80°; C4-O5-C6-O7 -1°; O5-C6-O8-C9 -179°; C6-O8-C9-C10 -179°	2.95
3	C2-C3-C4-O5 -65°; C3-C4-O5-C6 -180°; C4-O5-C6-O7 1°; O5-C6-O8-C9 -179°; C6-O8-C9-C10 -177°	4.36
4	C2-C3-C4-O5 180°; C3-C4-O5-C6 -178°; C4-O5-C6-O7 0°; O5-C6-O8-C9 -179°; C6-O8-C9-C10 -178°	5.02
5	C2-C3-C4-O5 174°; C3-C4-O5-C6 79°; C4-O5-C6-O7 0°; O5-C6-O8-C9 -176°; C6-O8-C9-C10 93°	5.20